**Conformers of NC(=O)c1ccccc1NC(=O)N[C@@H]1NCN[C@@H]2OCCCC[C@@H]12 (computed, isolated molecules, atoms numbered as in the SMILES, hydrogens last, ±0.1 kcal/mol)**

| conformer | shape | ΔE (kcal/mol) |
| --- | --- | --- |
| 1 | H25-N1-C2-O3 161°; N1-C2-C4-C5 -20°; C8-C9-N10-C11 12°; C9-N10-C11-O12 1°; N10-C11-N13-C14 167°; N13 on C14 equatorial; O19 on C18 equatorial; C23 on C24 equatorial; hydrogen bond N10-H···O3 1.79 Å | 0.00 |
| 2 | H25-N1-C2-O3 161°; N1-C2-C4-C5 -20°; C8-C9-N10-C11 7°; C9-N10-C11-O12 1°; N10-C11-N13-C14 -180°; N13 on C14 equatorial; O19 on C18 equatorial; C23 on C24 equatorial; hydrogen bond N10-H···O3 1.79 Å | 1.03 |
| 3 | H25-N1-C2-O3 7°; N1-C2-C4-C5 -19°; C8-C9-N10-C11 8°; C9-N10-C11-O12 0°; N10-C11-N13-C14 166°; N13 on C14 equatorial; O19 on C18 equatorial; C23 on C24 equatorial; hydrogen bond N10-H···O3 1.79 Å | 1.62 |
| 4 | H25-N1-C2-O3 7°; N1-C2-C4-C5 -19°; C8-C9-N10-C11 11°; C9-N10-C11-O12 0°; N10-C11-N13-C14 166°; N13 on C14 equatorial; O19 on C18 equatorial; C23 on C24 equatorial; hydrogen bond N10-H···O3 1.79 Å | 1.79 |
| 5 | H25-N1-C2-O3 -7°; N1-C2-C4-C5 21°; C8-C9-N10-C11 -10°; C9-N10-C11-O12 0°; N10-C11-N13-C14 167°; N13 on C14 equatorial; O19 on C18 equatorial; C23 on C24 equatorial; hydrogen bond N10-H···O3 1.80 Å | 1.80 |